Isomers, calculated (gas phase, 298.15 K)

C3H4BrNO3 (±0.8 kJ/mol):

{"isomer": "O=C(CBr)O/N=C\\O", "delta_h_relative_to_the_lowest_isomer_listed_kj_per_mol": 0}
{"isomer": "O=C(CBr)O/N=C/O", "delta_h_relative_to_the_lowest_isomer_listed_kj_per_mol": 11}

C7H8S (±1.5 kJ/mol):

{"isomer": "C#CCC(=C)/C=C/S", "delta_h_relative_to_the_lowest_isomer_listed_kj_per_mol": 0}
{"isomer": "C#CCC=C=CCS", "delta_h_relative_to_the_lowest_isomer_listed_kj_per_mol": 71}
{"isomer": "C#CCCSCC#C", "delta_h_relative_to_the_lowest_isomer_listed_kj_per_mol": 87}

C9H16O2S (±2 kJ/mol):

{"isomer": "CCO[C@@H]1CC[C@H](C)[C@H](C=O)S1", "delta_h_relative_to_the_lowest_isomer_listed_kj_per_mol": 0}
{"isomer": "C=C[C@@H]1CCCC[C@H]1S(C)(=O)=O", "delta_h_relative_to_the_lowest_isomer_listed_kj_per_mol": 15}
{"isomer": "CC(C)(C)[C@@H]1C=C(S(C)(=O)=O)C1", "delta_h_relative_to_the_lowest_isomer_listed_kj_per_mol": 114}